## Conformers (calculated, gas phase, atoms numbered as in the SMILES, hydrogens last, ±0.004 eV)

### FC(F)(F)O[C@@H]1CCC[C@@H]2C[C@@H]21

conformer,shape,energy above the lowest (eV)
1,F1-C2-O5-C6 65°; C2-O5-C6-C7 -140°,0.000
2,F1-C2-O5-C6 67°; C2-O5-C6-C7 -148°,0.004
3,F1-C2-O5-C6 -165°; C2-O5-C6-C7 -70°,0.040
4,F1-C2-O5-C6 -170°; C2-O5-C6-C7 84°,0.119
5,F1-C2-O5-C6 -177°; C2-O5-C6-C7 -134°,0.134

### FC(F)(F)O[C@@H]1CCC[C@@H]2CCC[C@@H]21

conformer,shape,energy above the lowest (eV)
1,F1-C2-O5-C6 -177°; C2-O5-C6-C7 -135°; O5 on C6 equatorial; C11 on C10 equatorial; C13 on C14 axial,0.000
2,F1-C2-O5-C6 177°; C2-O5-C6-C7 -101°; O5 on C6 axial; C11 on C10 axial; C13 on C14 equatorial,0.035
3,F1-C2-O5-C6 -162°; C2-O5-C6-C7 -65°; O5 on C6 equatorial; C11 on C10 equatorial; C13 on C14 axial,0.037
4,F1-C2-O5-C6 176°; C2-O5-C6-C7 -100°,0.133

### FC(F)(F)O[C@@H]1CCC[C@@H]2CCC[C@H]21

conformer,shape,energy above the lowest (eV)
1,F1-C2-O5-C6 -63°; C2-O5-C6-C7 -106°; O5 on C6 equatorial; C11 on C10 equatorial; C13 on C14 equatorial,0.000
2,F1-C2-O5-C6 -93°; C2-O5-C6-C7 -160°; O5 on C6 equatorial; C11 on C10 equatorial; C13 on C14 equatorial,0.106
3,F1-C2-O5-C6 -167°; C2-O5-C6-C7 78°; O5 on C6 equatorial; C11 on C10 equatorial; C13 on C14 equatorial,0.149
4,F1-C2-O5-C6 177°; C2-O5-C6-C7 -99°,0.256
5,F1-C2-O5-C6 162°; C2-O5-C6-C7 -172°,0.293

### FC(F)(F)O[C@@H]1CCC[C@H]2CCC[C@@H]21

conformer,shape,energy above the lowest (eV)
1,F1-C2-O5-C6 58°; C2-O5-C6-C7 -108°; O5 on C6 axial; C11 on C10 equatorial; C13 on C14 equatorial,0.000
2,F1-C2-O5-C6 -46°; C2-O5-C6-C7 -77°; O5 on C6 axial; C11 on C10 equatorial; C13 on C14 equatorial,0.039
3,F1-C2-O5-C6 -178°; C2-O5-C6-C7 -122°,0.281
4,F1-C2-O5-C6 -56°; C2-O5-C6-C7 26°; O5 on C6 axial; C11 on C10 equatorial; C13 on C14 equatorial,0.319

### FC(F)(F)O[C@@H]1CCC[C@@H]2CCCC[C@@H]2[C@@H]1Oc1cnns1

conformer,shape,energy above the lowest (eV)
1,F1-C2-O5-C6 57°; C2-O5-C6-C7 -105°; C15-C16-O17-C18 79°; C16-O17-C18-C19 -177°; C9 on C10 axial; C16 on C15 equatorial,0.000
2,F1-C2-O5-C6 -59°; C2-O5-C6-C7 -134°; C15-C16-O17-C18 125°; C16-O17-C18-C19 22°; C9 on C10 axial; C16 on C15 equatorial,0.008
3,F1-C2-O5-C6 176°; C2-O5-C6-C7 -105°; C15-C16-O17-C18 149°; C16-O17-C18-C19 171°; C9 on C10 axial; C16 on C15 equatorial,0.016
4,F1-C2-O5-C6 176°; C2-O5-C6-C7 -96°; C15-C16-O17-C18 74°; C16-O17-C18-C19 7°; C9 on C10 axial; C16 on C15 equatorial,0.040
5,F1-C2-O5-C6 -62°; C2-O5-C6-C7 -103°; C15-C16-O17-C18 76°; C16-O17-C18-C19 -166°; C9 on C10 axial; C16 on C15 equatorial,0.061

### FC(F)(F)O[C@@H]1CCC[C@@H]2CCCC[C@H]2[C@@H]1Oc1cnns1

conformer,shape,energy above the lowest (eV)
1,F1-C2-O5-C6 -178°; C2-O5-C6-C7 -132°; C15-C16-O17-C18 77°; C16-O17-C18-C19 -176°; C9 on C10 equatorial; C16 on C15 equatorial,0.000
2,F1-C2-O5-C6 62°; C2-O5-C6-C7 -135°; C15-C16-O17-C18 132°; C16-O17-C18-C19 -166°; C9 on C10 equatorial; C16 on C15 equatorial,0.065
3,F1-C2-O5-C6 34°; C2-O5-C6-C7 -168°; C15-C16-O17-C18 76°; C16-O17-C18-C19 2°; C9 on C10 equatorial; C16 on C15 equatorial,0.078
4,F1-C2-O5-C6 -36°; C2-O5-C6-C7 -68°; C15-C16-O17-C18 75°; C16-O17-C18-C19 2°; C9 on C10 equatorial; C16 on C15 equatorial,0.079